# Calculated bond strengths (isolated molecules, 298.15 K, some bonds left out, ±0.6 kcal/mol)

## CSc1ccc2cccc(N(C)C)c2c1

{"bond": "C-N", "radicals_formed": "C[N]c1cccc2ccc(SC)cc12 + methyl radical, [CH3]", "bond_dissociation_enthalpy_kcal_per_mol": 65.4}
{"bond": "C-S", "radicals_formed": "methyl radical, [CH3] + CN(C)c1cccc2ccc([S])cc12", "bond_dissociation_enthalpy_kcal_per_mol": 66.5}
{"bond": "C-S", "radicals_formed": "C[S] + CN(C)c1cccc2cc[c]cc12", "bond_dissociation_enthalpy_kcal_per_mol": 87.3}
{"bond": "C-H", "radicals_formed": "[CH2]N(C)c1cccc2ccc(SC)cc12 + hydrogen atom, [H]", "bond_dissociation_enthalpy_kcal_per_mol": 91.9}
{"bond": "C-N", "radicals_formed": "CSc1ccc2ccc[c]c2c1 + C[N]C", "bond_dissociation_enthalpy_kcal_per_mol": 94.0}
{"bond": "C-H", "radicals_formed": "[CH2]Sc1ccc2cccc(N(C)C)c2c1 + hydrogen atom, [H]", "bond_dissociation_enthalpy_kcal_per_mol": 94.1}
{"bond": "C-H", "radicals_formed": "CSc1[c]c2c(N(C)C)cccc2cc1 + hydrogen atom, [H]", "bond_dissociation_enthalpy_kcal_per_mol": 111.8}
{"bond": "C-H", "radicals_formed": "CSc1ccc2cc[c]c(N(C)C)c2c1 + hydrogen atom, [H]", "bond_dissociation_enthalpy_kcal_per_mol": 112.2}
{"bond": "C-H", "radicals_formed": "CSc1ccc2c[c]cc(N(C)C)c2c1 + hydrogen atom, [H]", "bond_dissociation_enthalpy_kcal_per_mol": 112.4}
{"bond": "C-H", "radicals_formed": "CSc1c[c]c2cccc(N(C)C)c2c1 + hydrogen atom, [H]", "bond_dissociation_enthalpy_kcal_per_mol": 113.0}
{"bond": "C-H", "radicals_formed": "CSc1[c]cc2cccc(N(C)C)c2c1 + hydrogen atom, [H]", "bond_dissociation_enthalpy_kcal_per_mol": 113.3}
{"bond": "C-H", "radicals_formed": "CSc1ccc2[c]ccc(N(C)C)c2c1 + hydrogen atom, [H]", "bond_dissociation_enthalpy_kcal_per_mol": 113.6}

## CCS(=O)(=O)NCN

{"bond": "C-S", "radicals_formed": "ethyl radical, [CH2]C + NCN[S](=O)=O", "bond_dissociation_enthalpy_kcal_per_mol": 75.0}
{"bond": "N-S", "radicals_formed": "CC[S](=O)=O + [NH]CN", "bond_dissociation_enthalpy_kcal_per_mol": 75.7}
{"bond": "C-N", "radicals_formed": "CCS([NH])(=O)=O + [CH2]N", "bond_dissociation_enthalpy_kcal_per_mol": 85.4}
{"bond": "C-N", "radicals_formed": "[CH2]NS(=O)(=O)CC + amino radical, [NH2]", "bond_dissociation_enthalpy_kcal_per_mol": 85.4}
{"bond": "C-H", "radicals_formed": "CCS(=O)(=O)N[CH]N + hydrogen atom, [H]", "bond_dissociation_enthalpy_kcal_per_mol": 92.7}
{"bond": "C-C", "radicals_formed": "methyl radical, [CH3] + [CH2]S(=O)(=O)NCN", "bond_dissociation_enthalpy_kcal_per_mol": 94.8}
{"bond": "C-H", "radicals_formed": "C[CH]S(=O)(=O)NCN + hydrogen atom, [H]", "bond_dissociation_enthalpy_kcal_per_mol": 100.1}
{"bond": "N-H", "radicals_formed": "CCS(=O)(=O)[N]CN + hydrogen atom, [H]", "bond_dissociation_enthalpy_kcal_per_mol": 101.8}
{"bond": "C-H", "radicals_formed": "[CH2]CS(=O)(=O)NCN + hydrogen atom, [H]", "bond_dissociation_enthalpy_kcal_per_mol": 102.2}
{"bond": "N-H", "radicals_formed": "CCS(=O)(=O)NC[NH] + hydrogen atom, [H]", "bond_dissociation_enthalpy_kcal_per_mol": 103.5}

## Nc1cocc1F

{"bond": "N-H", "radicals_formed": "[NH]c1cocc1F + hydrogen atom, [H]", "bond_dissociation_enthalpy_kcal_per_mol": 87.6}
{"bond": "C-N", "radicals_formed": "amino radical, [NH2] + Fc1[c]coc1", "bond_dissociation_enthalpy_kcal_per_mol": 108.2}
{"bond": "C-H", "radicals_formed": "Nc1[c]occ1F + hydrogen atom, [H]", "bond_dissociation_enthalpy_kcal_per_mol": 120.6}
{"bond": "C-H", "radicals_formed": "Nc1co[c]c1F + hydrogen atom, [H]", "bond_dissociation_enthalpy_kcal_per_mol": 121.4}
{"bond": "C-F", "radicals_formed": "Nc1[c]coc1 + fluorine atom, [F]", "bond_dissociation_enthalpy_kcal_per_mol": 127.1}

## O=c1cc(-c2ccc([N+](=O)[O-])cc2)cc[nH]1

{"bond": "C-N", "radicals_formed": "O=c1cc(-c2cc[c]cc2)cc[nH]1 + O=[N+][O-]", "bond_dissociation_enthalpy_kcal_per_mol": 73.3}
{"bond": "N-H", "radicals_formed": "O=C1C=C(c2ccc([N+](=O)[O-])cc2)C=C[N]1 + hydrogen atom, [H]", "bond_dissociation_enthalpy_kcal_per_mol": 97.1}
{"bond": "C-H", "radicals_formed": "O=c1cc(-c2[c]cc([N+](=O)[O-])cc2)cc[nH]1 + hydrogen atom, [H]", "bond_dissociation_enthalpy_kcal_per_mol": 113.2}
{"bond": "C-H", "radicals_formed": "O=c1cc(-c2ccc([N+](=O)[O-])cc2)c[c][nH]1 + hydrogen atom, [H]", "bond_dissociation_enthalpy_kcal_per_mol": 113.5}
{"bond": "C-H", "radicals_formed": "O=c1cc(-c2c[c]c([N+](=O)[O-])cc2)cc[nH]1 + hydrogen atom, [H]", "bond_dissociation_enthalpy_kcal_per_mol": 115.6}
{"bond": "C-H", "radicals_formed": "O=c1[c]c(-c2ccc([N+](=O)[O-])cc2)cc[nH]1 + hydrogen atom, [H]", "bond_dissociation_enthalpy_kcal_per_mol": 115.9}
{"bond": "C-H", "radicals_formed": "O=c1cc(-c2ccc([N+](=O)[O-])cc2)[c]c[nH]1 + hydrogen atom, [H]", "bond_dissociation_enthalpy_kcal_per_mol": 116.6}
{"bond": "C-C", "radicals_formed": "O=c1c[c]cc[nH]1 + O=[N+]([O-])c1cc[c]cc1", "bond_dissociation_enthalpy_kcal_per_mol": 116.7}

## N#Cc1cccc2cc(C(N)=O)[nH]c12

{"bond": "N-H", "radicals_formed": "N#Cc1cccc2c1[N]C(C(N)=O)=C2 + hydrogen atom, [H]", "bond_dissociation_enthalpy_kcal_per_mol": 94.5}
{"bond": "C-N", "radicals_formed": "N#Cc1cccc2cc([C]=O)[nH]c12 + amino radical, [NH2]", "bond_dissociation_enthalpy_kcal_per_mol": 100.7}
{"bond": "C-C", "radicals_formed": "N#Cc1cccc2c[c][nH]c12 + N[C]=O", "bond_dissociation_enthalpy_kcal_per_mol": 110.2}
{"bond": "C-H", "radicals_formed": "N#Cc1cc[c]c2cc(C(N)=O)[nH]c12 + hydrogen atom, [H]", "bond_dissociation_enthalpy_kcal_per_mol": 113.5}
{"bond": "C-H", "radicals_formed": "N#Cc1[c]ccc2cc(C(N)=O)[nH]c12 + hydrogen atom, [H]", "bond_dissociation_enthalpy_kcal_per_mol": 114.8}
{"bond": "C-H", "radicals_formed": "N#Cc1cccc2[c]c(C(N)=O)[nH]c12 + hydrogen atom, [H]", "bond_dissociation_enthalpy_kcal_per_mol": 119.5}

## N#CCNS(=O)(=O)c1cccc(C(N)=O)c1

{"bond": "N-S", "radicals_formed": "N#CC[NH] + NC(=O)c1cccc([S](=O)=O)c1", "bond_dissociation_enthalpy_kcal_per_mol": 75.6}
{"bond": "C-N", "radicals_formed": "[CH2]C#N + [NH]S(=O)(=O)c1cccc(C(N)=O)c1", "bond_dissociation_enthalpy_kcal_per_mol": 80.2}
{"bond": "C-H", "radicals_formed": "N#C[CH]NS(=O)(=O)c1cccc(C(N)=O)c1 + hydrogen atom, [H]", "bond_dissociation_enthalpy_kcal_per_mol": 87.0}
{"bond": "C-S", "radicals_formed": "N#CCN[S](=O)=O + NC(=O)c1c[c]ccc1", "bond_dissociation_enthalpy_kcal_per_mol": 88.2}
{"bond": "C-N", "radicals_formed": "N#CCNS(=O)(=O)c1cccc([C]=O)c1 + amino radical, [NH2]", "bond_dissociation_enthalpy_kcal_per_mol": 101.0}
{"bond": "C-C", "radicals_formed": "N#CCNS(=O)(=O)c1c[c]ccc1 + N[C]=O", "bond_dissociation_enthalpy_kcal_per_mol": 102.5}
{"bond": "N-H", "radicals_formed": "N#CC[N]S(=O)(=O)c1cccc(C(N)=O)c1 + hydrogen atom, [H]", "bond_dissociation_enthalpy_kcal_per_mol": 104.9}
{"bond": "N-H", "radicals_formed": "N#CCNS(=O)(=O)c1cccc(C([NH])=O)c1 + hydrogen atom, [H]", "bond_dissociation_enthalpy_kcal_per_mol": 112.9}
{"bond": "C-H", "radicals_formed": "N#CCNS(=O)(=O)c1[c]c(C(N)=O)ccc1 + hydrogen atom, [H]", "bond_dissociation_enthalpy_kcal_per_mol": 113.1}
{"bond": "C-C", "radicals_formed": "[C]#N + [CH2]NS(=O)(=O)c1cccc(C(N)=O)c1", "bond_dissociation_enthalpy_kcal_per_mol": 113.2}
{"bond": "C-H", "radicals_formed": "N#CCNS(=O)(=O)c1c[c]cc(C(N)=O)c1 + hydrogen atom, [H]", "bond_dissociation_enthalpy_kcal_per_mol": 113.4}
{"bond": "C-H", "radicals_formed": "N#CCNS(=O)(=O)c1[c]ccc(C(N)=O)c1 + hydrogen atom, [H]", "bond_dissociation_enthalpy_kcal_per_mol": 115.0}
{"bond": "C-H", "radicals_formed": "N#CCNS(=O)(=O)c1cc[c]c(C(N)=O)c1 + hydrogen atom, [H]", "bond_dissociation_enthalpy_kcal_per_mol": 115.5}

## CC(=O)COC(=O)NC[N+](=O)[O-]

{"bond": "C-N", "radicals_formed": "[CH2]NC(=O)OCC(C)=O + O=[N+][O-]", "bond_dissociation_enthalpy_kcal_per_mol": 56.3}
{"bond": "C-C", "radicals_formed": "acetyl radical, C[C]=O + [CH2]OC(=O)NC[N+](=O)[O-]", "bond_dissociation_enthalpy_kcal_per_mol": 82.4}
{"bond": "C-O", "radicals_formed": "[CH2]C(C)=O + [O]C(=O)NC[N+](=O)[O-]", "bond_dissociation_enthalpy_kcal_per_mol": 85.0}
{"bond": "C-C", "radicals_formed": "methyl radical, [CH3] + O=[C]COC(=O)NC[N+](=O)[O-]", "bond_dissociation_enthalpy_kcal_per_mol": 86.0}
{"bond": "C-H", "radicals_formed": "CC(=O)COC(=O)N[CH][N+](=O)[O-] + hydrogen atom, [H]", "bond_dissociation_enthalpy_kcal_per_mol": 89.0}
{"bond": "C-H", "radicals_formed": "CC(=O)[CH]OC(=O)NC[N+](=O)[O-] + hydrogen atom, [H]", "bond_dissociation_enthalpy_kcal_per_mol": 90.9}
{"bond": "C-H", "radicals_formed": "[CH2]C(=O)COC(=O)NC[N+](=O)[O-] + hydrogen atom, [H]", "bond_dissociation_enthalpy_kcal_per_mol": 96.0}
{"bond": "C-N", "radicals_formed": "CC(=O)COC([NH])=O + [CH2][N+](=O)[O-]", "bond_dissociation_enthalpy_kcal_per_mol": 97.7}
{"bond": "C-O", "radicals_formed": "CC(=O)C[O] + O=[C]NC[N+](=O)[O-]", "bond_dissociation_enthalpy_kcal_per_mol": 101.6}
{"bond": "C-N", "radicals_formed": "CC(=O)CO[C]=O + [NH]C[N+](=O)[O-]", "bond_dissociation_enthalpy_kcal_per_mol": 103.0}
{"bond": "N-H", "radicals_formed": "CC(=O)COC(=O)[N]C[N+](=O)[O-] + hydrogen atom, [H]", "bond_dissociation_enthalpy_kcal_per_mol": 112.6}